Reaction enthalpies from bond strengths, computed (isolated molecules, 298.15 K, bond dissociation enthalpies in kcal/mol, ±0.5 kcal/mol)

CSc1coc(CO)n1 + chlorine, ClCl -> hydrogen chloride, Cl + CSc1coc(C(O)Cl)n1; broken H-C in CSc1coc(CO)n1 81.6, Cl-Cl in chlorine, ClCl 57.8; formed H-Cl in hydrogen chloride, Cl 103.0, C-Cl in CSc1coc(C(O)Cl)n1 67.2; ΔH 139.4 - 170.2 = -30.8 kcal/mol

CSc1coc([N+](=O)[O-])n1 + hydrogen bromide, Br -> O=[N+]([O-])c1nc(Br)co1 + methanethiol, CS; broken C-S in CSc1coc([N+](=O)[O-])n1 93.3, Br-H in hydrogen bromide, Br 87.2; formed C-Br in O=[N+]([O-])c1nc(Br)co1 84.9, S-H in methanethiol, CS 86.1; ΔH 180.5 - 171.0 = 9.5 kcal/mol

CSc1cocn1 + chloromethane, CCl -> methane, C + CSc1ncoc1Cl; broken H-C in CSc1cocn1 122.4, C-Cl in chloromethane, CCl 83.6; formed H-C in methane, C 104.7, C-Cl in CSc1ncoc1Cl 102.0; ΔH 206.0 - 206.7 = -0.7 kcal/mol

CSc1nc(C(=O)O)co1 + hydrogen fluoride, F -> O=C(O)c1coc(F)n1 + methanethiol, CS; broken C-S in CSc1nc(C(=O)O)co1 95.3, F-H in hydrogen fluoride, F 136.3; formed C-F in O=C(O)c1coc(F)n1 131.3, S-H in methanethiol, CS 86.1; ΔH 231.6 - 217.4 = 14.2 kcal/mol